**Conformers (computed, isolated molecules, atoms numbered as in the SMILES, hydrogens last, machine-learned potential, ±0.4 kJ/mol)**

**N#CCCCF**

| conformer | shape | relative energy (kJ/mol) |
| --- | --- | --- |
| 1 | C2-C3-C4-C5 -64°; C3-C4-C5-F6 -62° | 0.00 |
| 2 | C2-C3-C4-C5 -179°; C3-C4-C5-F6 -60° | 2.19 |
| 3 | C2-C3-C4-C5 -62°; C3-C4-C5-F6 -178° | 5.62 |
| 4 | C2-C3-C4-C5 -180°; C3-C4-C5-F6 179° | 7.63 |
| 5 | C2-C3-C4-C5 -76°; C3-C4-C5-F6 62° | 11.44 |

12
N#CCCCF conformer 1, 0.00 kJ/mol
N -1.520 1.838 1.506
C -0.858 1.515 0.615
C -0.037 1.045 -0.501
C -0.116 -0.476 -0.650
C 0.463 -1.199 0.540
F 1.810 -0.874 0.658
H 0.993 1.348 -0.324
H -0.378 1.538 -1.410
H -1.154 -0.786 -0.776
H 0.430 -0.769 -1.546
H 0.394 -2.278 0.419
H -0.027 -0.904 1.468

12
N#CCCCF conformer 2, 2.19 kJ/mol
N -2.354 0.585 2.246
C -1.443 0.665 1.539
C -0.293 0.726 0.638
C -0.143 -0.565 -0.166
C 1.060 -0.512 -1.074
F 0.925 0.543 -1.967
H 0.601 0.911 1.236
H -0.419 1.573 -0.034
H -0.029 -1.415 0.509
H -1.040 -0.737 -0.759
H 1.154 -1.427 -1.656
H 1.979 -0.346 -0.512

12
N#CCCCF conformer 3, 5.62 kJ/mol
N -1.358 1.890 1.616
C -0.582 1.561 0.825
C 0.382 1.104 -0.178
C 0.012 -0.265 -0.751
C 0.016 -1.337 0.314
F -0.289 -2.556 -0.268
H 1.367 1.074 0.288
H 0.423 1.847 -0.972
H -0.974 -0.222 -1.212
H 0.732 -0.528 -1.524
H -0.728 -1.139 1.085
H 0.998 -1.428 0.779

12
N#CCCCF conformer 4, 7.63 kJ/mol
N 2.682 -0.670 -1.833
C 1.618 -0.645 -1.383
C 0.282 -0.597 -0.791
C 0.210 0.401 0.365
C -1.180 0.420 0.953
F -1.225 1.317 2.005
H 0.026 -1.600 -0.450
H -0.428 -0.330 -1.575
H 0.927 0.128 1.138
H 0.469 1.399 0.012
H -1.461 -0.560 1.341
H -1.920 0.735 0.217

**N#CCCCP(=O)(O)O**

| conformer | shape | relative energy (kJ/mol) |
| --- | --- | --- |
| 1 | C2-C3-C4-C5 180°; C3-C4-C5-P6 -70°; C4-C5-P6-O7 58°; C5-P6-O8-H16 -133°; C5-P6-O9-H17 150° | 0.00 |
| 2 | C2-C3-C4-C5 60°; C3-C4-C5-P6 174°; C4-C5-P6-O7 -58°; C5-P6-O8-H16 -152°; C5-P6-O9-H17 131° | 0.69 |
| 3 | C2-C3-C4-C5 -54°; C3-C4-C5-P6 -62°; C4-C5-P6-O7 -169°; C5-P6-O8-H16 -164°; C5-P6-O9-H17 108° | 1.18 |
| 4 | C2-C3-C4-C5 61°; C3-C4-C5-P6 -179°; C4-C5-P6-O7 -180°; C5-P6-O8-H16 -159°; C5-P6-O9-H17 120° | 1.82 |
| 5 | C2-C3-C4-C5 180°; C3-C4-C5-P6 180°; C4-C5-P6-O7 180°; C5-P6-O8-H16 -142°; C5-P6-O9-H17 143° | 4.29 |

17
N#CCCCP(=O)(O)O conformer 1, 0.00 kJ/mol
N -2.475 -3.331 0.100
C -2.025 -2.278 0.261
C -1.417 -0.965 0.464
C 0.109 -1.071 0.550
C 0.776 0.288 0.759
P 0.678 1.362 -0.664
O -0.651 1.694 -1.181
O 1.520 2.633 -0.215
O 1.610 0.597 -1.698
H -1.819 -0.539 1.384
H -1.713 -0.306 -0.351
H 0.373 -1.726 1.380
H 0.494 -1.539 -0.356
H 1.835 0.162 0.991
H 0.324 0.824 1.596
H 1.044 3.444 -0.415
H 1.334 0.752 -2.606

17
N#CCCCP(=O)(O)O conformer 2, 0.69 kJ/mol
N 1.085 0.950 -3.336
C 0.601 0.061 -2.778
C -0.009 -1.040 -2.031
C 0.215 -0.898 -0.524
C -0.371 0.399 0.026
P -0.262 0.478 1.805
O -0.903 -0.597 2.561
O 1.307 0.595 2.022
O -0.830 1.923 2.145
H -1.075 -1.054 -2.257
H 0.415 -1.976 -2.392
H 1.283 -0.936 -0.311
H -0.248 -1.750 -0.028
H -1.432 0.480 -0.218
H 0.131 1.272 -0.396
H 1.576 0.221 2.867
H -1.487 1.871 2.845

17
N#CCCCP(=O)(O)O conformer 3, 1.18 kJ/mol
N 2.237 -0.705 -2.212
C 1.983 -0.654 -1.085
C 1.601 -0.602 0.326
C 0.228 -1.238 0.566
C -0.901 -0.667 -0.294
P -1.300 1.063 -0.075
O -2.527 1.520 -0.717
O -1.231 1.197 1.506
O -0.007 1.880 -0.535
H 2.357 -1.127 0.908
H 1.609 0.442 0.635
H -0.018 -1.120 1.620
H 0.298 -2.306 0.364
H -1.827 -1.207 -0.092
H -0.685 -0.797 -1.357
H -1.653 2.003 1.819
H -0.164 2.318 -1.377

17
N#CCCCP(=O)(O)O conformer 4, 1.82 kJ/mol
N 0.500 3.151 -1.746
C -0.146 2.672 -0.916
C -0.943 2.018 0.123
C -0.819 0.494 0.058
C 0.617 0.027 0.276
P 0.832 -1.743 0.193
O 2.182 -2.261 0.395
O -0.257 -2.229 1.243
O 0.202 -2.153 -1.213
H -1.982 2.322 -0.002
H -0.608 2.389 1.092
H -1.467 0.067 0.822
H -1.179 0.143 -0.908
H 0.988 0.340 1.254
H 1.284 0.453 -0.476
H -0.070 -3.114 1.570
H 0.865 -2.576 -1.765

**N#CCCCc1ccc(C#N)cc1**

| conformer | shape | relative energy (kJ/mol) |
| --- | --- | --- |
| 1 | C2-C3-C4-C5 -56°; C3-C4-C5-C6 -58°; C4-C5-C6-C7 -74° | 0.00 |
| 2 | C2-C3-C4-C5 -62°; C3-C4-C5-C6 180°; C4-C5-C6-C7 -89° | 4.00 |
| 3 | C2-C3-C4-C5 179°; C3-C4-C5-C6 62°; C4-C5-C6-C7 -108° | 5.86 |
| 4 | C2-C3-C4-C5 180°; C3-C4-C5-C6 180°; C4-C5-C6-C7 -89° | 6.99 |
| 5 | C2-C3-C4-C5 76°; C3-C4-C5-C6 -63°; C4-C5-C6-C7 -69° | 10.31 |

**N#CCCCc1ccc(N)cc1**

| conformer | shape | relative energy (kJ/mol) |
| --- | --- | --- |
| 1 | C2-C3-C4-C5 -59°; C3-C4-C5-C6 -57°; C4-C5-C6-C7 -76°; C8-C9-N10-H21 -27° | 0.00 |
| 2 | C2-C3-C4-C5 179°; C3-C4-C5-C6 60°; C4-C5-C6-C7 -108°; C8-C9-N10-H21 -27° | 4.21 |
| 3 | C2-C3-C4-C5 62°; C3-C4-C5-C6 -180°; C4-C5-C6-C7 85°; C8-C9-N10-H21 27° | 5.04 |
| 4 | C2-C3-C4-C5 63°; C3-C4-C5-C6 180°; C4-C5-C6-C7 -87°; C8-C9-N10-H21 27° | 5.27 |
| 5 | C2-C3-C4-C5 -180°; C3-C4-C5-C6 180°; C4-C5-C6-C7 88°; C8-C9-N10-H21 -27° | 6.67 |

**N#CCCCc1cccs1**

| conformer | shape | relative energy (kJ/mol) |
| --- | --- | --- |
| 1 | C2-C3-C4-C5 57°; C3-C4-C5-C6 56°; C4-C5-C6-C7 -105° | 0.00 |
| 2 | C2-C3-C4-C5 -61°; C3-C4-C5-C6 -60°; C4-C5-C6-C7 -73° | 4.03 |
| 3 | C2-C3-C4-C5 178°; C3-C4-C5-C6 60°; C4-C5-C6-C7 -114° | 4.57 |
| 4 | C2-C3-C4-C5 -61°; C3-C4-C5-C6 -179°; C4-C5-C6-C7 -93° | 6.24 |
| 5 | C2-C3-C4-C5 -180°; C3-C4-C5-C6 179°; C4-C5-C6-C7 -107° | 8.35 |

19
N#CCCCc1cccs1 conformer 1, 0.00 kJ/mol
N -2.686 1.276 1.619
C -2.108 1.335 0.619
C -1.326 1.411 -0.615
C 0.105 1.881 -0.346
C 0.845 0.986 0.651
C 0.870 -0.452 0.237
C 0.136 -1.485 0.749
C 0.355 -2.717 0.070
C 1.250 -2.595 -0.953
S 1.830 -0.988 -1.089
H -1.831 2.088 -1.303
H -1.318 0.419 -1.067
H 0.636 1.893 -1.298
H 0.088 2.903 0.033
H 0.356 1.045 1.624
H 1.859 1.365 0.780
H -0.541 -1.360 1.582
H -0.127 -3.647 0.330
H 1.606 -3.359 -1.622

19
N#CCCCc1cccs1 conformer 2, 4.03 kJ/mol
N 1.576 0.669 -3.300
C 0.809 0.033 -2.714
C -0.182 -0.727 -1.951
C -1.230 0.189 -1.315
C -0.628 1.194 -0.330
C 0.077 0.526 0.813
C -0.478 -0.141 1.872
C 0.491 -0.710 2.743
C 1.770 -0.465 2.328
S 1.793 0.454 0.885
H 0.345 -1.291 -1.180
H -0.656 -1.445 -2.620
H -1.952 -0.440 -0.795
H -1.765 0.727 -2.099
H 0.060 1.855 -0.858
H -1.429 1.821 0.064
H -1.545 -0.215 2.025
H 0.252 -1.267 3.636
H 2.691 -0.767 2.796

19
N#CCCCc1cccs1 conformer 3, 4.57 kJ/mol
N 3.372 0.982 -2.686
C 2.389 0.949 -2.078
C 1.165 0.914 -1.280
C 1.462 1.003 0.217
C 0.176 1.003 1.045
C -0.653 -0.229 0.853
C -1.893 -0.334 0.289
C -2.376 -1.672 0.239
C -1.487 -2.563 0.764
S -0.068 -1.780 1.321
H 0.528 1.743 -1.592
H 0.629 -0.009 -1.506
H 2.028 1.912 0.422
H 2.091 0.161 0.507
H 0.436 1.122 2.098
H -0.436 1.864 0.771
H -2.443 0.522 -0.074
H -3.333 -1.958 -0.168
H -1.589 -3.630 0.859

19
N#CCCCc1cccs1 conformer 4, 6.24 kJ/mol
N -2.321 0.930 3.266
C -2.361 0.166 2.399
C -2.374 -0.791 1.291
C -1.029 -0.845 0.565
C -0.638 0.499 -0.049
C 0.669 0.431 -0.774
C 1.917 0.714 -0.294
C 2.949 0.475 -1.244
C 2.464 0.014 -2.433
S 0.758 -0.131 -2.398
H -3.168 -0.499 0.602
H -2.634 -1.770 1.691
H -1.094 -1.602 -0.218
H -0.251 -1.165 1.258
H -1.428 0.832 -0.726
H -0.559 1.249 0.739
H 2.087 1.086 0.706
H 3.998 0.644 -1.055
H 3.013 -0.236 -3.325

**N#Cc1ccc(CCCC(F)F)cc1**

| conformer | shape | relative energy (kJ/mol) |
| --- | --- | --- |
| 1 | C5-C6-C7-C8 -109°; C6-C7-C8-C9 62°; C7-C8-C9-C10 179°; C8-C9-C10-F11 58° | 0.00 |
| 2 | C5-C6-C7-C8 93°; C6-C7-C8-C9 -180°; C7-C8-C9-C10 -180°; C8-C9-C10-F11 -179° | 0.59 |
| 3 | C5-C6-C7-C8 75°; C6-C7-C8-C9 62°; C7-C8-C9-C10 73°; C8-C9-C10-F11 173° | 1.18 |
| 4 | C5-C6-C7-C8 -94°; C6-C7-C8-C9 174°; C7-C8-C9-C10 65°; C8-C9-C10-F11 -70° | 3.55 |
| 5 | C5-C6-C7-C8 63°; C6-C7-C8-C9 64°; C7-C8-C9-C10 -81°; C8-C9-C10-F11 -174° | 4.28 |